Calculated deprotonation enthalpies (gas phase, 298.15 K, ±2 kJ/mol):

**CC#Cc1cnn[nH]1**

ion formed	atom	deprotonation enthalpy (kJ/mol)
CC#Cc1cnn[n-]1	N	1411.5

**CC(=O)CNC(=O)C(N)Br**

ion formed	atom	deprotonation enthalpy (kJ/mol)
CC(=O)C[N-]C(=O)C(N)Br	N	1422.4
CC(=O)[CH-]NC(=O)C(N)Br	C	1450.2
[CH2-]C(=O)CNC(=O)C(N)Br	C	1469.9

**CC(O)(O)CCl**

ion formed	atom	deprotonation enthalpy (kJ/mol)
CC([O-])(O)CCl	O	1493.9

**COC(=O)C1CCCC(C2CC2)C1**

ion formed	atom	deprotonation enthalpy (kJ/mol)
COC(=O)[C-]1CCCC(C2CC2)C1	C	1551.4

**COC(=O)CC(C)CCl**

ion formed	atom	deprotonation enthalpy (kJ/mol)
COC(=O)[CH-]C(C)CCl	C	1515.5